Distorted molecules, computed positions (Å) and forces (kcal/mol/Å, ±0.2). Atoms in the order of the SMILES, hydrogens last

# NC(=O)COC(=O)/C=C/c1ccco1

Energy above the relaxed shape: 136.3 kcal/mol

atom x y z Fx Fy Fz
N1 1.038 2.270 3.629 15.4 42.3 19.7
C2 0.884 1.088 4.183 49.5 -116.0 122.5
O3 1.179 0.847 5.435 -33.6 27.8 -102.3
C4 0.532 -0.301 3.270 24.0 78.5 115.8
O5 0.332 0.364 2.017 -35.2 -119.6 -2.7
C6 -0.083 -0.760 1.165 74.5 152.9 -115.2
O7 0.068 -1.886 1.376 -18.8 -73.3 43.7
C8 -0.012 -0.149 -0.280 -71.3 -226.8 12.9
C9 -0.466 -1.056 -1.354 66.9 -71.1 371.5
C10 -0.655 -0.617 -2.477 -78.0 32.1 -366.8
C11 -1.041 -1.379 -3.702 51.2 11.1 44.9
C12 -0.902 -0.449 -4.797 -4.0 12.8 113.2
C13 -0.736 0.812 -4.257 3.0 -4.3 7.3
O14 -0.545 0.674 -2.932 10.8 27.1 47.2
H15 1.492 3.036 4.230 -26.2 -41.9 -36.9
H16 0.976 2.276 2.635 1.8 14.7 -9.7
H17 -0.348 -0.670 3.886 6.9 10.2 -38.1
H18 1.333 -1.140 3.556 -25.9 50.3 -40.0
H19 0.032 0.785 -0.455 12.7 150.6 -19.4
H20 -0.642 -2.172 -0.874 8.2 65.9 -48.3
H21 -1.050 -2.517 -3.658 -6.8 42.8 -10.8
H22 -1.264 -0.638 -5.680 -29.4 -21.0 -112.9
H23 -0.774 1.899 -4.585 4.1 -45.2 4.3

# C[S@](=O)CC(=S)OCCC#N

Energy above the relaxed shape: 33.8 kcal/mol

atom x y z Fx Fy Fz
C1 -2.662 -1.096 -1.431 -63.9 -24.9 -19.2
S2 -1.995 0.528 -1.387 48.4 -10.4 -26.9
O3 -0.658 0.346 -2.078 -28.8 15.4 14.4
C4 -1.664 0.649 0.424 -56.7 5.6 -28.4
C5 -0.650 -0.242 0.775 97.4 -20.9 36.6
S6 -0.791 -1.764 1.383 2.1 17.3 -11.8
O7 0.588 0.441 0.625 -80.7 -25.2 8.3
C8 1.711 -0.327 0.807 31.2 -1.1 -193.1
C9 2.827 0.574 0.214 34.4 -19.5 -27.5
C10 3.048 1.773 1.013 -15.9 -136.9 -94.2
N11 3.066 2.709 1.596 9.0 142.2 92.2
H12 -3.679 -1.089 -0.881 35.9 -3.0 -18.1
H13 -2.027 -1.914 -1.068 1.3 13.9 2.7
H14 -2.880 -1.300 -2.539 7.2 10.0 35.8
H15 -2.598 0.365 0.866 -11.6 2.6 7.8
H16 -1.415 1.657 0.587 7.6 28.5 5.8
H17 1.703 -1.272 0.081 -5.3 39.5 39.8
H18 1.896 -0.596 1.716 19.5 -36.8 129.5
H19 2.623 0.854 -0.873 -4.6 -5.4 36.5
H20 3.815 0.023 0.125 -26.4 9.1 9.6

# C=C[C@H](O/C=C\C=O)SC

Energy above the relaxed shape: 121.9 kcal/mol

atom x y z Fx Fy Fz
C1 -1.310 1.453 -2.533 -380.0 -272.3 139.5
C2 -1.203 0.322 -1.783 51.6 46.3 -5.2
C3 0.023 -0.255 -1.167 67.2 61.4 11.4
O4 -0.003 -0.689 0.193 -76.6 3.4 -29.3
C5 0.852 -1.604 0.527 -68.8 -6.8 190.8
C6 0.782 -2.046 1.962 52.3 54.8 -237.1
C7 -0.235 -1.830 2.723 -195.3 51.1 138.0
O8 -0.465 -2.206 3.913 30.8 0.6 -40.5
S9 1.393 1.004 -1.003 52.2 -55.0 -92.6
C10 0.782 1.989 0.149 -80.7 129.5 29.3
H11 -2.387 1.763 -2.704 39.7 -6.8 -6.9
H12 -0.652 1.919 -2.742 339.7 246.1 -112.6
H13 -1.964 -0.243 -1.453 -79.1 -33.1 14.7
H14 0.499 -0.989 -1.755 5.8 -26.2 -19.9
H15 1.664 -1.711 -0.033 75.7 -22.5 -56.9
H16 1.529 -2.626 2.139 101.4 -83.5 41.4
H17 -1.120 -1.189 2.349 32.3 -16.4 -5.6
H18 0.652 1.581 1.106 -15.5 -21.2 28.3
H19 -0.211 2.548 -0.250 42.0 -33.2 28.5
H20 1.402 2.883 0.375 5.2 -16.1 -15.2

# CS[C@@H]1C=C[C@H](O)C=C1

Energy above the relaxed shape: 35.3 kcal/mol

atom x y z Fx Fy Fz
C1 -0.221 -1.260 1.961 -59.0 -24.7 5.6
S2 -0.317 -2.393 0.576 5.5 -32.2 24.0
C3 -0.068 -1.328 -0.773 -26.1 37.3 -66.9
C4 1.267 -0.686 -0.815 -52.9 126.5 23.8
C5 1.413 0.689 -0.699 -18.8 -21.9 3.0
C6 0.177 1.662 -0.664 111.4 8.2 -54.3
O7 0.194 2.411 0.468 7.9 34.1 75.3
C8 -1.062 1.056 -0.830 -102.6 -93.2 -24.9
C9 -1.271 -0.297 -0.920 169.7 65.0 20.9
H10 0.656 -0.716 2.025 44.4 18.4 1.3
H11 -1.062 -0.574 1.811 3.6 0.0 10.9
H12 -0.387 -1.886 2.868 3.4 14.0 -14.9
H13 -0.041 -1.993 -1.679 -13.9 4.9 17.8
H14 2.068 -1.265 -0.700 72.8 -55.9 3.7
H15 2.386 1.227 -0.530 -22.8 -20.8 -9.4
H16 0.390 2.394 -1.533 -10.5 -18.2 29.4
H17 0.177 1.879 1.304 -1.0 9.4 -35.4
H18 -1.963 1.676 -0.898 10.7 0.8 2.5
H19 -2.131 -0.726 -1.004 -122.0 -51.8 -12.2

# CC(C)[C@H]1C(=O)OC[C@H]1CF

Energy above the relaxed shape: 160.8 kcal/mol

atom x y z Fx Fy Fz
C1 1.902 -1.593 0.225 8.2 -108.1 38.8
C2 1.133 -0.509 -0.354 -206.2 -207.3 -11.8
C3 0.574 -1.112 -1.792 182.2 100.7 17.1
C4 -0.242 -0.410 0.588 39.3 61.2 -94.1
C5 0.082 0.280 1.866 111.5 -129.6 -33.0
O6 1.013 0.136 2.628 15.7 -1.8 -9.9
O7 -0.872 0.932 2.157 -186.0 193.8 85.8
C8 -1.965 1.184 1.212 109.9 -423.5 15.3
C9 -1.372 0.585 -0.036 114.4 52.5 -22.6
C10 -0.448 1.916 -0.645 -214.6 -97.8 -66.3
F11 -1.674 2.779 -0.973 50.0 -19.3 -3.6
H12 2.720 -2.005 -0.364 9.7 17.6 -3.5
H13 1.317 -2.676 0.352 14.9 66.6 -8.4
H14 2.214 -1.400 1.245 8.1 4.0 0.4
H15 1.592 0.294 -0.482 88.4 164.7 -20.4
H16 0.041 -0.376 -2.296 -15.1 28.8 -29.5
H17 1.658 -1.374 -2.327 -72.2 12.9 17.3
H18 0.026 -1.905 -1.697 -65.9 -108.8 21.0
H19 -0.744 -1.332 0.621 1.3 -36.5 15.3
H20 -2.718 0.179 1.544 28.9 75.2 -13.8
H21 -2.416 1.940 1.196 -133.5 267.5 9.9
H22 -1.939 0.185 -0.893 -1.4 7.7 19.8
H23 0.017 1.658 -1.526 29.5 1.4 -37.1
H24 -0.094 2.419 0.077 82.9 78.3 113.3

# CC(C)/C=N/Cc1ccccc1

Energy above the relaxed shape: 115.3 kcal/mol

atom x y z Fx Fy Fz
C1 3.196 -1.436 -1.979 -0.6 24.8 -31.9
C2 2.453 -0.913 -0.809 96.1 110.4 101.8
C3 2.464 -1.897 0.343 -76.3 45.6 43.7
C4 1.163 -0.154 -0.986 404.1 135.1 -213.4
N5 0.249 -0.651 -0.638 -391.8 -173.1 144.7
C6 -0.951 -0.060 -1.007 -141.1 116.7 -37.1
C7 -1.755 0.755 0.206 20.5 -69.0 -53.3
C8 -2.106 0.035 1.312 67.2 -64.5 -4.1
C9 -2.793 0.568 2.339 -3.2 -53.2 88.4
C10 -3.141 1.859 2.332 9.7 24.1 -45.8
C11 -2.837 2.566 1.184 -75.5 96.1 8.2
C12 -2.313 1.993 0.087 52.5 29.4 -66.4
H13 2.580 -2.269 -2.364 19.6 4.1 -9.9
H14 3.379 -0.594 -2.727 -14.1 -30.2 12.2
H15 4.206 -1.699 -1.645 -9.8 -12.4 -5.0
H16 3.210 0.000 -0.344 -37.5 -43.3 -30.0
H17 1.826 -2.646 -0.006 -18.5 -46.1 -1.4
H18 3.353 -2.239 0.733 55.4 -19.5 -4.6
H19 1.969 -1.552 1.363 11.4 -1.0 -53.0
H20 1.218 0.583 -1.903 -3.4 -6.6 41.3
H21 -1.838 -0.584 -1.566 49.2 -10.4 34.6
H22 -0.921 0.866 -1.839 23.6 -45.4 40.6
H23 -1.530 -0.919 1.460 -26.3 15.5 -4.4
H24 -2.892 -0.032 3.298 -3.3 15.6 -32.4
H25 -3.620 2.345 3.091 -25.3 22.1 46.3
H26 -3.300 3.657 1.074 30.5 -53.4 8.3
H27 -2.067 2.591 -0.832 -12.8 -11.4 22.4